Reaction enthalpies from bond strengths, computed (isolated molecules, 298.15 K, bond dissociation enthalpies in kJ/mol, ±1.9 kJ/mol)

C=Cc1cnncn1 + hydrogen, [H][H] → ethylene, C=C + c1cnncn1: ΔH -2 kJ/mol
  broken: C-C in C=Cc1cnncn1 466, H-H in hydrogen, [H][H] 435
  formed: C-H in ethylene, C=C 462, C-H in c1cnncn1 441